# Enthalpies of isomers (computed, isolated molecules, 298.15 K)

## C11H21NO (±0.2 kcal/mol)

isomer	relative enthalpy (kcal/mol)
C[C@H]1C[C@]2(N)O[C@@H](C(C)(C)C)C[C@H]12	0.0
C[C@H]1C[C@]2(N)O[C@H](C(C)(C)C)C[C@H]12	1.9
C[C@H]1C[C@@]2(N)O[C@@H](C(C)(C)C)C[C@H]12	29.1
C[C@H]1C[C@]2(N)O[C@@H](C(C)(C)C)C[C@@H]12	32.8

## C11H8F2S (±0.6 kcal/mol)

isomer	relative enthalpy (kcal/mol)
FC(F)c1ccc(-c2cccs2)cc1	0.0
FC(F)c1ccc(-c2ccccc2)s1	0.9

## C11H8ClNO2 (±0.7 kcal/mol)

isomer	relative enthalpy (kcal/mol)
CC(=O)Oc1ccc2ccc(Cl)cc2n1	0.0
COC(=O)c1ccc2ccc(Cl)nc2c1	2.0
NC(=O)c1ccc(-c2ccc(Cl)cc2)o1	8.1